# Geometry, computed (isolated molecules, Å, at the energy minimum)

## CC(C)(C)c1ccc2c(C(N)=O)c[nH]c2c1, C13H16N2O

Rotational constants (GHz): 1.356, 0.273, 0.240

32
C13H16N2O
C -0.7527 -1.4860 0.2129
C 2.8416 -0.0788 -1.7553
C 0.2893 1.1319 0.4244
H -1.0971 -2.5065 0.1208
C 0.9030 0.7352 -3.1084
C 0.6419 0.3369 -0.6551
N -3.0991 -2.9067 1.9389
C 2.0459 2.2576 -1.5239
C 0.1112 -0.9717 -0.7334
C -2.8215 -1.9671 2.8981
C -0.5837 0.6098 1.3799
H 0.0173 1.3707 -3.1286
H 3.5275 0.2444 -2.5401
H -3.8140 -3.5683 2.1867
C 1.5965 0.8154 -1.7438
C -1.8758 0.3134 3.1846
H 1.1995 2.9454 -1.5264
H 2.5848 2.3721 -0.5829
C -1.1350 -0.6831 1.2992
H 3.3625 -0.0245 -0.7991
H 0.5943 -0.2824 -3.3438
O -3.2454 -2.0651 4.0366
N -1.0543 1.1905 2.5373
H 1.5845 1.0700 -3.8919
H -0.8311 2.1144 2.8557
H 2.7185 2.5518 -2.3296
H 2.5841 -1.1209 -1.9401
H 0.3985 -1.6044 -1.5618
H -3.0446 -2.6385 0.9731
H -2.3579 0.5611 4.1137
H 0.6784 2.1335 0.5379
C -1.9668 -0.8498 2.4646

## CC(C)(C)c1ccc2c(C3CC3)c[nH]c2c1, C15H19N

Rotational constants (GHz): 1.373, 0.269, 0.241

35
C15H19N
H 0.9175 -3.9939 1.2383
C 0.0443 1.4885 0.1501
H -1.7948 3.4805 0.8764
C 0.1873 3.0071 0.1113
C 0.0229 -5.1641 -0.3948
H 2.0808 -1.2610 0.3826
C -1.1892 0.8602 0.0641
C -1.1632 3.7124 0.0181
H 2.0198 2.9696 -1.0705
H 0.9938 4.5774 1.3661
C -0.0734 -1.3279 0.2083
C -1.8505 -2.6906 0.0781
C 0.8907 3.4911 1.3843
C 1.1687 -0.6854 0.2964
H 2.1731 1.1835 0.3320
H -1.6984 3.4373 -0.8913
H -0.8883 -5.1689 -0.9734
H 1.1290 4.4909 -1.1566
H 0.5438 3.0673 -2.0300
H -3.2604 -1.1137 -0.0884
H 1.8860 3.0599 1.4806
H -1.0068 4.7911 -0.0005
C 1.0226 3.4057 -1.1107
H -2.1047 1.4272 -0.0251
H 0.3167 3.2147 2.2690
H 2.1686 -4.7091 -0.7730
C -0.4877 -2.7044 0.1967
C 1.1653 -4.3383 -0.9178
C 0.3951 -3.8832 0.2962
C -1.2294 -0.5359 0.0932
H -2.5420 -3.5145 0.0358
C 1.2111 0.6942 0.2662
H 0.2530 -6.0931 0.1030
H 1.0022 -3.7856 -1.8306
N -2.3034 -1.3891 0.0156

## CC(C)(C)c1ccc2c(N)c[nH]c2c1, C12H16N2

Rotational constants (GHz): 1.695, 0.394, 0.344

30
C12H16N2
C -1.4905 -1.9544 1.8533
C 3.0510 1.3946 -2.0522
N 3.5173 3.0451 -0.2360
C -2.1121 -2.1546 -0.5366
C 1.6772 1.3337 -0.2717
C 2.8311 1.9716 -0.8326
H -0.6309 -2.6109 1.7169
H -0.1631 -1.1800 -1.7023
H -2.8237 0.4497 1.6027
C 0.1361 -0.4507 -0.9634
H 1.2579 2.2274 1.6555
H -2.3551 -2.5676 2.1131
C 0.9660 1.4833 0.9260
H -2.9809 -2.7430 -0.2402
H 3.8124 1.5964 -2.7852
N 2.0790 0.4292 -2.2818
C -0.5578 -0.3045 0.2282
C 1.2428 0.3696 -1.2006
H -1.2892 -2.8455 -0.7225
H -3.8638 -0.8632 1.0482
H -1.2798 -1.2946 2.6938
H -3.2176 0.3086 -0.1099
C -1.7724 -1.1616 0.5719
H 2.0237 -0.1504 -3.0953
C -0.1263 0.6726 1.1589
H 3.6907 2.8761 0.7441
H -0.6724 0.7931 2.0842
H 4.3976 3.2341 -0.6903
C -2.9914 -0.2590 0.7931
H -2.3559 -1.6452 -1.4694

## CC(C)(C)c1ccc2cc[nH]c2c1, C12H15N

Rotational constants (GHz): 1.953, 0.490, 0.428

28
C12H15N
H 0.4273 2.2255 -3.0175
H 0.4289 2.7372 -1.3289
H -0.7507 -1.2434 -2.5038
H 0.5776 -0.7290 4.6965
H -0.6194 2.1975 0.5894
C -0.3428 0.7229 -1.6610
C 0.3103 -1.0198 0.0833
H 0.9430 -0.7416 -2.6340
C -1.7971 1.1828 -1.8133
C 0.3169 -0.4362 2.4769
H -2.0275 2.0111 -1.1445
H 0.4747 -1.7585 -0.6879
H -0.2621 1.5991 2.9290
C -0.2987 1.1928 0.8285
C 0.5944 1.8896 -1.9925
C 0.9767 -2.3974 3.3545
H -1.9804 1.5142 -2.8369
H 1.6368 1.5847 -1.8957
N 0.9147 -2.5400 1.9859
C -0.0895 -0.3927 -2.6718
C 0.5120 -1.3514 1.4259
H -2.4833 0.3663 -1.5874
C -0.0992 0.8632 2.1533
C -0.1000 0.2676 -0.2255
C 0.6190 -1.1245 3.6969
H 1.1221 -3.3799 1.4818
H -0.2777 -0.0169 -3.6778
H 1.2739 -3.2232 3.9763

## CC(C)c1c[nH]c2cc(C(C)(C)C)ccc12, C15H21N

Rotational constants (GHz): 1.327, 0.266, 0.239

37
C15H21N
C -3.1854 0.5465 -2.5935
H 0.3381 -2.8868 2.6777
H -2.8317 2.5367 -4.4350
C 1.4107 -1.0000 2.7430
H 2.0012 -0.1924 4.6639
H 2.1737 -0.4579 -2.5475
H 3.1560 -2.0042 3.4955
H 2.4515 -1.0643 0.1595
H -0.5085 -1.6253 3.5728
C -1.0731 0.6140 0.3224
C -1.9054 2.0436 -4.1419
C 1.4757 -0.6051 0.2241
H 2.7136 -2.5083 1.8659
C 0.3334 0.4872 -3.0233
H -4.1221 1.0370 -2.8611
C 1.5802 0.1664 3.7231
H 0.4983 0.5932 -4.0816
N 1.2912 -0.1101 -2.2280
H -2.0466 1.0821 0.3865
H 0.8922 -2.4211 4.2925
H -0.9759 0.2318 2.4075
C -2.0089 1.5168 -2.7166
H 3.5008 -0.9441 2.1312
H -1.0893 2.7582 -4.2438
C 0.8131 -0.4863 1.4367
H 2.2515 0.9198 3.3103
H 0.6276 0.6474 3.9407
C -0.4158 0.4895 -0.9100
C 0.8536 -0.1163 -0.9274
H -1.7326 1.2241 -4.8419
C 0.4729 -2.0453 3.3577
H -3.2771 0.1578 -1.5804
C -0.7362 0.8695 -2.2602
C 2.7761 -1.6508 2.5367
C -0.4606 0.1316 1.4619
H -2.2037 2.3663 -2.0536
H -3.0386 -0.3014 -3.2638

## CC(C)c1ccc2c(C(C)(C)C)c[nH]c2c1, C15H21N

Rotational constants (GHz): 1.231, 0.276, 0.250

37
C15H21N
C 1.2679 0.8702 1.7725
C 3.3194 2.2480 2.2650
C -0.9620 -1.4256 -1.0020
H -1.0619 -0.5993 -4.3380
C 0.8198 1.5418 0.6146
H -2.7677 -2.3254 -3.7871
H 1.7468 3.1683 4.3098
H -1.5637 -3.2960 -2.9378
H -2.2834 0.8200 -1.8674
C 2.0523 1.6110 2.8317
H -3.1759 0.0504 -3.1821
H 3.0750 3.0172 1.5320
H -1.3370 -3.5565 -0.5233
H 3.9473 1.5051 1.7750
H 0.8522 3.4150 2.8092
H -0.2341 1.4583 -1.2373
H -3.0633 -2.8263 -2.1210
N -0.2081 -2.4136 0.8788
C 0.0858 0.9034 -0.3666
H 1.0572 2.5901 0.4899
C -0.9168 -2.5940 -0.2904
H -3.4733 -0.4265 -1.5039
H 0.1662 -1.5614 -3.5020
C -2.7036 -0.1227 -2.2136
C -2.2940 -2.4946 -2.8196
H -0.0456 -3.1175 1.5720
H 2.3539 0.8743 3.5812
C -0.5842 -0.7810 -3.3736
C 0.2186 -1.1127 0.9472
H -0.0702 0.1302 -3.0714
H 0.3003 2.2078 3.9683
C -1.6288 -1.2080 -2.3366
C 1.1852 2.6617 3.5243
H 1.2982 -1.0038 2.8197
C 0.9639 -0.4705 1.9381
H 3.8973 2.7189 3.0608
C -0.2339 -0.4562 -0.2163